**Proton affinities (computed, isolated molecules, 298.15 K, from a machine-learned potential, ±0.6 kcal/mol)**

**C#Cc1ccc2cc(O)oc2c1**

ion formed: atom, proton affinity (kcal/mol)
C#Cc1ccc2cc([OH2+])oc2c1: O, 165.2

**O=Cc1ccc2nc([N+](=O)[O-])[nH]c2c1**

O=Cc1ccc2[nH+]c([N+](=O)[O-])[nH]c2c1: N, 207.2
O=[N+]([O-])c1nc2ccc(C=[OH+])cc2[nH]1: O, 197.2